Geometry (computed, isolated molecules, Å, at the energy minimum):

37
C10H14BFN6O4S
H 1.7090 1.6101 4.6262
F -1.2528 -0.0335 3.1838
N 0.5779 0.2134 -1.7536
N 0.7758 1.7566 4.2697
C -0.5817 -0.5460 -1.7769
O 1.5373 -0.5705 0.1741
C 3.5928 1.2195 -0.0636
C 4.6642 2.2014 -0.2907
H -4.0729 -3.2170 -0.1920
S 3.6227 2.6008 1.1478
C 0.6900 1.3122 2.8855
N -0.9406 -0.9272 -2.9990
C -0.8664 0.8475 0.9990
H -1.5305 -1.0271 1.3745
H 5.6791 1.9112 -0.0608
H -2.2673 -2.0292 -4.1270
N -2.3592 -1.7739 -0.7956
N 2.5402 1.1199 -1.0029
H 0.8529 0.5349 -2.6678
H 4.5565 2.8682 -1.1357
N -1.2186 -0.4122 0.6396
H 0.5895 2.7482 4.3364
C -0.7542 1.0667 2.4984
H 3.8431 0.2633 0.3685
C 1.5363 0.1971 -0.7639
C -1.3776 -0.8951 -0.6587
H -1.3770 1.9226 2.7604
B -3.8398 -3.2786 -2.0872
H 1.0994 2.0170 2.1571
O -4.4581 -3.6735 -0.9472
C -2.6707 -2.2347 -2.0201
H -4.9407 -4.3937 -3.2221
H 1.2289 0.3721 2.7713
H 2.2472 1.9845 -1.4308
O -0.6333 1.7556 0.2238
C -1.9856 -1.7409 -3.1242
O -4.2155 -3.7699 -3.2959
SMILES: NC[C@H](F)C(=O)Nc1nc(B(O)O)cnc1NC(=O)N[C@H]1CS1